Calculated reaction thermochemistry (isolated molecules, 298.15 K, ±1.8 to 4 kJ/mol)

{"reaction": "O=C(O)CCSC(=O)CC(=O)O + methylamine (CN) ⇌ CNC(=O)CCSC(=O)CC(=O)O + water (O)", "reaction_enthalpy_kj_per_mol": -40, "gibbs_energy_of_reaction_kj_per_mol": -34}
{"reaction": "O=C(O)CCSC(=O)CC(=O)O + methane (C) ⇌ CCC(=O)SCCC(=O)O + formic acid (O=CO)", "reaction_enthalpy_kj_per_mol": 25, "gibbs_energy_of_reaction_kj_per_mol": 15}
{"reaction": "O=C(O)CCSC(=O)CC(=O)O ⇌ CCSC(=O)CC(=O)O + carbon dioxide (O=C=O)", "reaction_enthalpy_kj_per_mol": -27, "gibbs_energy_of_reaction_kj_per_mol": -73}
{"reaction": "O=C(O)CCSC(=O)CC(=O)O + chlorine (ClCl) ⇌ O=C(O)CCSC(=O)C(Cl)C(=O)O + hydrogen chloride (Cl)", "reaction_enthalpy_kj_per_mol": -90, "gibbs_energy_of_reaction_kj_per_mol": -86}
{"reaction": "O=C(O)CCSC(=O)CC(=O)O + methanol (CO) ⇌ COC(=O)CC(=O)SCCC(=O)O + water (O)", "reaction_enthalpy_kj_per_mol": -22, "gibbs_energy_of_reaction_kj_per_mol": -16}
{"reaction": "O=C(O)CCSC(=O)CC(=O)O + methanol (CO) ⇌ COC(=O)CCSC(=O)CC(=O)O + water (O)", "reaction_enthalpy_kj_per_mol": -20, "gibbs_energy_of_reaction_kj_per_mol": -14}
{"reaction": "O=C(O)CCSC(=O)CC(=O)O + chlorine (ClCl) ⇌ O=C(O)CC(=O)SC(Cl)CC(=O)O + hydrogen chloride (Cl)", "reaction_enthalpy_kj_per_mol": -100, "gibbs_energy_of_reaction_kj_per_mol": -96}
{"reaction": "O=C(O)CCSC(=O)CS + methanol (CO) ⇌ COC(=O)CCSC(=O)CS + water (O)", "reaction_enthalpy_kj_per_mol": -21, "gibbs_energy_of_reaction_kj_per_mol": -15}
{"reaction": "O=C(O)CCSC(=O)CS + methane (C) ⇌ propionic acid (CCC(=O)O) + CSC(=O)CS", "reaction_enthalpy_kj_per_mol": 13, "gibbs_energy_of_reaction_kj_per_mol": 0}
{"reaction": "O=C(O)CCSC(=O)CS + hydrogen peroxide (OO) ⇌ O=C(O)CCS(=O)C(=O)CS + water (O)", "reaction_enthalpy_kj_per_mol": -181, "gibbs_energy_of_reaction_kj_per_mol": -172}
{"reaction": "O=C(O)CCSC(=O)CS ⇌ CCSC(=O)CS + carbon dioxide (O=C=O)", "reaction_enthalpy_kj_per_mol": -28, "gibbs_energy_of_reaction_kj_per_mol": -74}
{"reaction": "O=C(O)CCSC(=O)CS + chlorine (ClCl) ⇌ O=C(CS)SCC(Cl)C(=O)O + hydrogen chloride (Cl)", "reaction_enthalpy_kj_per_mol": -102, "gibbs_energy_of_reaction_kj_per_mol": -99}
{"reaction": "O=C(O)CCSC(=O)CS + methylamine (CN) ⇌ CNC(=O)CCSC(=O)CS + water (O)", "reaction_enthalpy_kj_per_mol": -32, "gibbs_energy_of_reaction_kj_per_mol": -28}
{"reaction": "O=C(O)CCSC(=O)CS + chlorine (ClCl) ⇌ O=C(O)CC(Cl)SC(=O)CS + hydrogen chloride (Cl)", "reaction_enthalpy_kj_per_mol": -99, "gibbs_energy_of_reaction_kj_per_mol": -97}
{"reaction": "O=C(O)CSC(=O)CC(F)(F)F + chlorine (ClCl) ⇌ O=C(O)CSC(=O)C(Cl)C(F)(F)F + hydrogen chloride (Cl)", "reaction_enthalpy_kj_per_mol": -87, "gibbs_energy_of_reaction_kj_per_mol": -85}
{"reaction": "O=C(O)CSC(=O)CC(F)(F)F + hydrogen peroxide (OO) ⇌ O=C(O)CS(=O)C(=O)CC(F)(F)F + water (O)", "reaction_enthalpy_kj_per_mol": -175, "gibbs_energy_of_reaction_kj_per_mol": -168}
{"reaction": "O=C(O)CSC(=O)CC(F)(F)F + chlorine (ClCl) ⇌ O=C(CC(F)(F)F)SC(Cl)C(=O)O + hydrogen chloride (Cl)", "reaction_enthalpy_kj_per_mol": -85, "gibbs_energy_of_reaction_kj_per_mol": -80}
{"reaction": "O=C(O)CSC(=O)CC(F)(F)F + methanol (CO) ⇌ COC(=O)CSC(=O)CC(F)(F)F + water (O)", "reaction_enthalpy_kj_per_mol": -23, "gibbs_energy_of_reaction_kj_per_mol": -17}
{"reaction": "O=C(O)CSC(=O)CC(F)(F)F + methane (C) ⇌ CCC(F)(F)F + O=CSCC(=O)O", "reaction_enthalpy_kj_per_mol": 20, "gibbs_energy_of_reaction_kj_per_mol": 12}
{"reaction": "O=C(O)CSC(=O)CC(F)(F)F + methylamine (CN) ⇌ CNC(=O)CSC(=O)CC(F)(F)F + water (O)", "reaction_enthalpy_kj_per_mol": -42, "gibbs_energy_of_reaction_kj_per_mol": -38}
{"reaction": "O=C(O)CSC(=O)CC(F)(F)F + methane (C) ⇌ CCSC(=O)CC(F)(F)F + formic acid (O=CO)", "reaction_enthalpy_kj_per_mol": 25, "gibbs_energy_of_reaction_kj_per_mol": 16}
{"reaction": "O=C(O)CSC(=O)CC(F)(F)F ⇌ CSC(=O)CC(F)(F)F + carbon dioxide (O=C=O)", "reaction_enthalpy_kj_per_mol": -40, "gibbs_energy_of_reaction_kj_per_mol": -87}
{"reaction": "O=C(O)CSC(=O)Cc1ccncc1 + nitric acid (O[N+](=O)[O-]) ⇌ O=C(O)CSC(=O)Cc1ccncc1[N+](=O)[O-] + water (O)", "reaction_enthalpy_kj_per_mol": -110, "gibbs_energy_of_reaction_kj_per_mol": -102}
{"reaction": "O=C(O)CSC(=O)Cc1ccncc1 + methanol (CO) ⇌ COC(=O)CSC(=O)Cc1ccncc1 + water (O)", "reaction_enthalpy_kj_per_mol": -23, "gibbs_energy_of_reaction_kj_per_mol": -17}
{"reaction": "O=C(O)CSC(=O)Cc1ccncc1 + chlorine (ClCl) ⇌ O=C(O)CSC(=O)Cc1ccnc(Cl)c1 + hydrogen chloride (Cl)", "reaction_enthalpy_kj_per_mol": -129, "gibbs_energy_of_reaction_kj_per_mol": -126}
{"reaction": "O=C(O)CSC(=O)Cc1ccncc1 + methylamine (CN) ⇌ CNC(=O)CSC(=O)Cc1ccncc1 + water (O)", "reaction_enthalpy_kj_per_mol": -43, "gibbs_energy_of_reaction_kj_per_mol": -39}
{"reaction": "O=C(O)CSC(=O)Cc1ccncc1 + chlorine (ClCl) ⇌ O=C(O)CSC(=O)Cc1ccncc1Cl + hydrogen chloride (Cl)", "reaction_enthalpy_kj_per_mol": -119, "gibbs_energy_of_reaction_kj_per_mol": -114}
{"reaction": "O=C(O)CSC(=O)Cc1ccncc1 + methane (C) ⇌ acetic acid (CC(=O)O) + CSC(=O)Cc1ccncc1", "reaction_enthalpy_kj_per_mol": -1, "gibbs_energy_of_reaction_kj_per_mol": -17}
{"reaction": "O=C(O)CSC(=O)Cc1ccncc1 + nitric acid (O[N+](=O)[O-]) ⇌ O=C(O)CSC(=O)Cc1ccnc([N+](=O)[O-])c1 + water (O)", "reaction_enthalpy_kj_per_mol": -121, "gibbs_energy_of_reaction_kj_per_mol": -114}
{"reaction": "O=C(O)CSC(=O)Cc1ccncc1 + methane (C) ⇌ CCSC(=O)Cc1ccncc1 + formic acid (O=CO)", "reaction_enthalpy_kj_per_mol": 25, "gibbs_energy_of_reaction_kj_per_mol": 15}
{"reaction": "C#CCCC(N)=S + methane (C) ⇌ propyne (C#CC) + CCC(N)=S", "reaction_enthalpy_kj_per_mol": 11, "gibbs_energy_of_reaction_kj_per_mol": 4}
{"reaction": "C#CCCC(N)=S + chlorine (ClCl) ⇌ C#CC(Cl)CC(N)=S + hydrogen chloride (Cl)", "reaction_enthalpy_kj_per_mol": -110, "gibbs_energy_of_reaction_kj_per_mol": -109}
{"reaction": "C#CCCC(N)=S + hydrogen ([H][H]) ⇌ C=CCCC(N)=S", "reaction_enthalpy_kj_per_mol": -167, "gibbs_energy_of_reaction_kj_per_mol": -131}
{"reaction": "C#CCCC(N)=S + chlorine (ClCl) ⇌ C#CCC(Cl)C(N)=S + hydrogen chloride (Cl)", "reaction_enthalpy_kj_per_mol": -121, "gibbs_energy_of_reaction_kj_per_mol": -119}
{"reaction": "C=CCC(N)=S + hydrogen bromide (Br) ⇌ CC(Br)CC(N)=S", "reaction_enthalpy_kj_per_mol": -82, "gibbs_energy_of_reaction_kj_per_mol": -36}
{"reaction": "C=CCC(N)=S + methane (C) ⇌ ethylene (C=C) + CCC(N)=S", "reaction_enthalpy_kj_per_mol": 24, "gibbs_energy_of_reaction_kj_per_mol": 19}
{"reaction": "C=CCC(N)=S + 1,3-butadiene (C=CC=C) ⇌ NC(=S)CC1CC=CCC1", "reaction_enthalpy_kj_per_mol": -167, "gibbs_energy_of_reaction_kj_per_mol": -105}
{"reaction": "C=CCC(N)=S + hydrogen bromide (Br) ⇌ NC(=S)CCCBr", "reaction_enthalpy_kj_per_mol": -78, "gibbs_energy_of_reaction_kj_per_mol": -31}
{"reaction": "C=CCC(N)=S + chlorine (ClCl) ⇌ C=CC(Cl)C(N)=S + hydrogen chloride (Cl)", "reaction_enthalpy_kj_per_mol": -117, "gibbs_energy_of_reaction_kj_per_mol": -115}
{"reaction": "C=CCC(N)=S + hydrogen ([H][H]) ⇌ CCCC(N)=S", "reaction_enthalpy_kj_per_mol": -124, "gibbs_energy_of_reaction_kj_per_mol": -89}
{"reaction": "C=CCC(N)=S + hydrogen chloride (Cl) ⇌ NC(=S)CCCCl", "reaction_enthalpy_kj_per_mol": -69, "gibbs_energy_of_reaction_kj_per_mol": -22}
{"reaction": "C=CCC(N)=S + water (O) ⇌ NC(=S)CCCO", "reaction_enthalpy_kj_per_mol": -43, "gibbs_energy_of_reaction_kj_per_mol": 7}
{"reaction": "CC(=O)CC(N)=S + water (O) ⇌ CC(O)(O)CC(N)=S", "reaction_enthalpy_kj_per_mol": -29, "gibbs_energy_of_reaction_kj_per_mol": 22}
{"reaction": "CC(=O)CC(N)=S + chlorine (ClCl) ⇌ NC(=S)CC(=O)CCl + hydrogen chloride (Cl)", "reaction_enthalpy_kj_per_mol": -99, "gibbs_energy_of_reaction_kj_per_mol": -97}
{"reaction": "CC(=O)CC(N)=S + hydrogen ([H][H]) ⇌ CC(O)CC(N)=S", "reaction_enthalpy_kj_per_mol": -61, "gibbs_energy_of_reaction_kj_per_mol": -23}
{"reaction": "CC(=O)CC(N)=S + methanol (CO) ⇌ COC(C)(O)CC(N)=S", "reaction_enthalpy_kj_per_mol": -44, "gibbs_energy_of_reaction_kj_per_mol": 14}
{"reaction": "CC(=O)CC(N)=S + hydroxylamine (NO) ⇌ CC(CC(N)=S)=NO + water (O)", "reaction_enthalpy_kj_per_mol": -49, "gibbs_energy_of_reaction_kj_per_mol": -40}
{"reaction": "CC(=O)CC(N)=S + methylamine (CN) ⇌ CN=C(C)CC(N)=S + water (O)", "reaction_enthalpy_kj_per_mol": -4, "gibbs_energy_of_reaction_kj_per_mol": -1}
{"reaction": "CC(=O)CC(N)=S + hydrogen cyanide (C#N) ⇌ CC(O)(C#N)CC(N)=S", "reaction_enthalpy_kj_per_mol": -48, "gibbs_energy_of_reaction_kj_per_mol": 2}
{"reaction": "CC(=O)CC(N)=S + chlorine (ClCl) ⇌ CC(=O)C(Cl)C(N)=S + hydrogen chloride (Cl)", "reaction_enthalpy_kj_per_mol": -105, "gibbs_energy_of_reaction_kj_per_mol": -103}
{"reaction": "CC(=O)NCC(N)=S + chlorine (ClCl) ⇌ NC(=S)CNC(=O)CCl + hydrogen chloride (Cl)", "reaction_enthalpy_kj_per_mol": -109, "gibbs_energy_of_reaction_kj_per_mol": -104}
{"reaction": "CC(=O)NCC(N)=S + water (O) ⇌ acetic acid (CC(=O)O) + NCC(N)=S", "reaction_enthalpy_kj_per_mol": 25, "gibbs_energy_of_reaction_kj_per_mol": 17}
{"reaction": "CC(=O)NCC(N)=S + methane (C) ⇌ ethane (CC) + NC(=S)CNC=O", "reaction_enthalpy_kj_per_mol": 39, "gibbs_energy_of_reaction_kj_per_mol": 38}
{"reaction": "CC(=O)NCC(N)=S + chlorine (ClCl) ⇌ CC(=O)NC(Cl)C(N)=S + hydrogen chloride (Cl)", "reaction_enthalpy_kj_per_mol": -104, "gibbs_energy_of_reaction_kj_per_mol": -101}
{"reaction": "CC(=O)OCC(N)=S + chlorine (ClCl) ⇌ CC(=O)OC(Cl)C(N)=S + hydrogen chloride (Cl)", "reaction_enthalpy_kj_per_mol": -111, "gibbs_energy_of_reaction_kj_per_mol": -111}
{"reaction": "CC(=O)OCC(N)=S + methane (C) ⇌ ethyl acetate (CCOC(C)=O) + NC=S", "reaction_enthalpy_kj_per_mol": 26, "gibbs_energy_of_reaction_kj_per_mol": 14}
{"reaction": "CC(=O)OCC(N)=S + chlorine (ClCl) ⇌ NC(=S)COC(=O)CCl + hydrogen chloride (Cl)", "reaction_enthalpy_kj_per_mol": -97, "gibbs_energy_of_reaction_kj_per_mol": -95}
{"reaction": "CC(=O)OCC(N)=S + water (O) ⇌ acetic acid (CC(=O)O) + NC(=S)CO", "reaction_enthalpy_kj_per_mol": 9, "gibbs_energy_of_reaction_kj_per_mol": 1}
{"reaction": "CCCC(N)=S + chlorine (ClCl) ⇌ CC(Cl)CC(N)=S + hydrogen chloride (Cl)", "reaction_enthalpy_kj_per_mol": -135, "gibbs_energy_of_reaction_kj_per_mol": -130}
{"reaction": "CCCC(N)=S + methane (C) ⇌ ethane (CC) + CCC(N)=S", "reaction_enthalpy_kj_per_mol": 12, "gibbs_energy_of_reaction_kj_per_mol": 9}
{"reaction": "CCCC(N)=S + chlorine (ClCl) ⇌ CCC(Cl)C(N)=S + hydrogen chloride (Cl)", "reaction_enthalpy_kj_per_mol": -131, "gibbs_energy_of_reaction_kj_per_mol": -126}
{"reaction": "CN(C)CC(N)=S + chlorine (ClCl) ⇌ CN(CCl)CC(N)=S + hydrogen chloride (Cl)", "reaction_enthalpy_kj_per_mol": -137, "gibbs_energy_of_reaction_kj_per_mol": -136}
{"reaction": "CN(C)CC(N)=S + chlorine (ClCl) ⇌ CN(C)C(Cl)C(N)=S + hydrogen chloride (Cl)", "reaction_enthalpy_kj_per_mol": -127, "gibbs_energy_of_reaction_kj_per_mol": -126}
{"reaction": "CN(C)CC(N)=S + methane (C) ⇌ CCN(C)C + NC=S", "reaction_enthalpy_kj_per_mol": 45, "gibbs_energy_of_reaction_kj_per_mol": 35}
{"reaction": "N#CCC(N)=S + water (O) ⇌ NC(=O)CC(N)=S", "reaction_enthalpy_kj_per_mol": -89, "gibbs_energy_of_reaction_kj_per_mol": -41}
{"reaction": "N#CCC(N)=S + chlorine (ClCl) ⇌ N#CC(Cl)C(N)=S + hydrogen chloride (Cl)", "reaction_enthalpy_kj_per_mol": -86, "gibbs_energy_of_reaction_kj_per_mol": -83}
{"reaction": "N#CCC(N)=S + methane (C) ⇌ CCC#N + NC=S", "reaction_enthalpy_kj_per_mol": 23, "gibbs_energy_of_reaction_kj_per_mol": 15}